# Enthalpies of isomers (calculated, gas phase, 298.15 K, ±1.2 kJ/mol)

## C17H21NS2

isomer,enthalpy above the lowest of these (kJ/mol)
C#CSc1cccc(S[C@H]2CC[C@H]3CCC[C@@H]3CN2)c1,13.9
C#CSc1cccc(S[C@H]2CC[C@@H]3CCC[C@@H]3CN2)c1,7.6
C#CSc1cccc(S[C@H]2CC[C@@H]3CCC[C@H]3CN2)c1,6.7
C#CSc1cccc(S[C@H]2CC[C@H]3CCC[C@H]3CN2)c1,0.0

## C13H19NO

isomer,enthalpy above the lowest of these (kJ/mol)
CC(C)(C)/C=C(/O)Cc1ccc(N)cc1,13.4
CC(C)(C)/C=C(\O)Cc1ccc(N)cc1,0.0